Calculated electron affinities of radicals (isolated molecules, 298.15 K, ±2 kJ/mol)

radical	anion	electron affinity (kJ/mol)
CC(=O)[CH]NC(=O)OCCc1ccccc1	CC(=O)[CH-]NC(=O)OCCc1ccccc1	174.9
CC(=O)[CH]NC(=O)OCCl	CC(=O)[CH-]NC(=O)OCCl	191.6
CC(=O)CNC(=O)OCC[O]	CC(=O)CNC(=O)OCC[O-]	210.0
[CH2]C(=O)CNC(=O)OCCc1ccccc1	[CH2-]C(=O)CNC(=O)OCCc1ccccc1	229.1
[CH2]C(=O)CNC(=O)OCCl	[CH2-]C(=O)CNC(=O)OCCl	251.4
[CH2]C(=O)CNC(=O)OCCO	[CH2-]C(=O)CNC(=O)OCCO	256.9
CC(=O)C[N]C(=O)OCCc1ccccc1	CC(=O)C[N-]C(=O)OCCc1ccccc1	306.6
CC(=O)C[N]C(=O)OCCO	CC(=O)C[N-]C(=O)OCCO	329.5
CC(=O)C[N]C(=O)OCCl	CC(=O)C[N-]C(=O)OCCl	339.6